Conformers (computed, gas phase, atoms numbered as in the SMILES, hydrogens last, machine-learned potential, ±0.1 kcal/mol)

CC(C)(C)[C@H]1CCCS[C@H]2S[C@@H]21

| conformer | shape | energy above the lowest (kcal/mol) |
| --- | --- | --- |
| 1 | C1-C2-C5-C6 -72° | 0.00 |
| 2 | C1-C2-C5-C6 -53° | 0.77 |

CC(C)(C)[C@H]1CCCS[C@@H]2S[C@H]21

| conformer | shape | energy above the lowest (kcal/mol) |
| --- | --- | --- |
| 1 | C1-C2-C5-C6 53° | 0.00 |
| 2 | C1-C2-C5-C6 -48° | 4.22 |
| 3 | C1-C2-C5-C6 -64° | 5.46 |